# Deprotonation enthalpy by substituent (calculated, isolated molecules, 298.15 K, ±0.6 kcal/mol)

substituent: molecule; product; deprotonation enthalpy (kcal/mol)
nitro: COC(=O)CNC(=O)C(N)[N+](=O)[O-]; COC(=O)[CH-]NC(=O)C(N)[N+](=O)[O-]; 349.9
chloro: COC(=O)CNC(=O)C(N)Cl; COC(=O)[CH-]NC(=O)C(N)Cl; 353.9
acetamido: COC(=O)CNC(=O)C(N)NC(C)=O; COC(=O)[CH-]NC(=O)C(N)NC(C)=O; 355.3
carbamoyl: COC(=O)CNC(=O)C(N)C(N)=O; COC(=O)[CH-]NC(=O)C(N)C(N)=O; 355.6
hydroxy: COC(=O)CNC(=O)C(N)O; COC(=O)[CH-]NC(=O)C(N)O; 356.0
trifluoromethyl: COC(=O)CNC(=O)C(N)C(F)(F)F; COC(=O)[CH-]NC(=O)C(N)C(F)(F)F; 356.1
methoxy: COC(=O)CNC(=O)C(N)OC; COC(=O)[CH-]NC(=O)C(N)OC; 357.5
tert-butyl: COC(=O)CNC(=O)C(N)C(C)(C)C; COC(=O)[CH-]NC(=O)C(N)C(C)(C)C; 357.7
vinyl: C=CC(N)C(=O)NCC(=O)OC; C=CC(N)C(=O)N[CH-]C(=O)OC; 358.6
isopropyl: COC(=O)CNC(=O)C(N)C(C)C; COC(=O)[CH-]NC(=O)C(N)C(C)C; 358.8
methoxycarbonyl: COC(=O)CNC(=O)C(N)C(=O)OC; COC(=O)[CH-]NC(=O)C(N)C(=O)OC; 359.2
dimethylamino: COC(=O)CNC(=O)C(N)N(C)C; COC(=O)[CH-]NC(=O)C(N)N(C)C; 359.3